**Calculated enthalpies of homolysis (isolated molecules, 298.15 K, ±0.019 eV)**

Nc1c[nH]c(F)n1

bond: radicals formed | enthalpy of homolysis (eV)
- C-F: Nc1c[nH][c]n1 + [F] | 5.623
- C-H: Nc1[c][nH]c(F)n1 + [H] | 4.796
- C-N: [NH2] + Fc1n[c]c[nH]1 | 4.729
- N-H: [NH]c1c[nH]c(F)n1 + [H] | 3.698
- N-H: NC1=C[N]C(F)=N1 + [H] | 3.312

Oc1cncc(Br)c1

- C-H: Oc1[c]c(Br)cnc1 + [H] | 4.967
- C-O: [OH] + Brc1c[c]cnc1 | 4.817
- C-H: Oc1cn[c]c(Br)c1 + [H] | 4.756
- C-H: Oc1[c]ncc(Br)c1 + [H] | 4.634
- O-H: [O]c1cncc(Br)c1 + [H] | 3.858
- C-Br: Oc1c[c]cnc1 + [Br] | 3.529

C=C(C)C=NN

- C-H: [CH]=C(C)C=NN + [H] | 4.884
- C-C: C=[C]C + [CH]=NN | 4.606
- C-H: C=C(C)[C]=NN + [H] | 4.436
- C-C: C=[C]C=NN + [CH3] | 3.944
- C-H: [CH2]C(=C)C=NN + [H] | 3.930
- N-H: C=C(C)C=N[NH] + [H] | 3.749
- N-N: C=C(C)C=[N] + [NH2] | 2.761

Brc1cnncn1

- C-H: Brc1cnn[c]n1 + [H] | 4.808
- C-H: Brc1[c]nncn1 + [H] | 4.779
- C-Br: [Br] + [c]1cnncn1 | 3.243

OCC=CCS

- C-H: OC[C]=CCS + [H] | 4.772
- C-H: OCC=[C]CS + [H] | 4.714
- O-H: [O]CC=CCS + [H] | 4.584
- C-C: [CH2]O + [CH]=CCS | 4.253
- C-C: [CH]=CCO + [CH2]S | 4.133
- S-H: OCC=CC[S] + [H] | 3.799
- C-H: OCC=C[CH]S + [H] | 3.620
- C-H: O[CH]C=CCS + [H] | 3.487
- C-O: [OH] + [CH2]C=CCS | 3.422
- C-S: [CH2]C=CCO + [SH] | 2.622

C#CCC(C)(C)C(C)C

- C-H: [C]#CCC(C)(C)C(C)C + [H] | 5.768
- C-C: [C]#C + [CH2]C(C)(C)C(C)C | 5.465
- C-H: C#CCC([CH2])(C)C(C)C + [H] | 4.409
- C-H: C#CCC(C)(C)C([CH2])C + [H] | 4.378
- C-H: C#CCC(C)(C)[C](C)C + [H] | 4.201
- C-H: C#C[CH]C(C)(C)C(C)C + [H] | 3.871
- C-C: C#CC[C](C)C(C)C + [CH3] | 3.779
- C-C: C#CCC(C)(C)[CH]C + [CH3] | 3.771
- C-C: C#CC[C](C)C + C[CH]C | 3.632
- C-C: C#C[CH2] + C[C](C)C(C)C | 3.276